# Calculated electron affinities of radicals (isolated molecules, 298.15 K, ±0.02 eV)

radical                        anion                           electron affinity (eV)
CP(C)C1[N]C(=O)C1[N+](=O)[O-]  CP(C)C1[N-]C(=O)C1[N+](=O)[O-]  3.641